Calculated bond dissociation enthalpy by substituent (isolated molecules, 298.15 K, ±0.5 kcal/mol)

substituent: molecule; product; bond dissociation enthalpy (kcal/mol)
- bromo: CC#CCSSCBr; [CH2]C#CC + [S]SCBr; 48.3
- isopropyl: CC#CCSSCC(C)C; [CH2]C#CC + CC(C)CS[S]; 46.6
- chloromethyl: CC#CCSSCCCl; [CH2]C#CC + [S]SCCCl; 48.2
- 4-nitrophenyl: CC#CCSSCc1ccc([N+](=O)[O-])cc1; [CH2]C#CC + O=[N+]([O-])c1ccc(CS[S])cc1; 48.7
- benzyl: CC#CCSSCCc1ccccc1; [CH2]C#CC + [S]SCCc1ccccc1; 47.7
- methyl: CC#CCSSCC; [CH2]C#CC + CCS[S]; 46.5
- 4-chlorophenyl: CC#CCSSCc1ccc(Cl)cc1; [CH2]C#CC + [S]SCc1ccc(Cl)cc1; 48.3
- H: CC#CCSSC; [CH2]C#CC + CS[S]; 46.5

- formyl: O=Cc1nc(Br)co1; O=Cc1nc(Br)[c]o1 + [H]; 123.0
- benzyl: Brc1coc(Cc2ccccc2)n1; Brc1[c]oc(Cc2ccccc2)n1 + [H]; 122.9
- dimethylamino: CN(C)c1nc(Br)co1; CN(C)c1nc(Br)[c]o1 + [H]; 119.2
- acetyl: CC(=O)c1nc(Br)co1; CC(=O)c1nc(Br)[c]o1 + [H]; 123.0
- methyl: Cc1nc(Br)co1; Cc1nc(Br)[c]o1 + [H]; 122.9
- hydroxymethyl: OCc1nc(Br)co1; OCc1nc(Br)[c]o1 + [H]; 123.4
- vinyl: C=Cc1nc(Br)co1; C=Cc1nc(Br)[c]o1 + [H]; 122.9
- trifluoromethyl: FC(F)(F)c1nc(Br)co1; FC(F)(F)c1nc(Br)[c]o1 + [H]; 123.7